## Computed enthalpies of isomers of C12H14BrN (gas phase, 298.15 K, ±0.2 kcal/mol)

isomer: ΔH relative to the lowest isomer listed (kcal/mol)
C=C[C@H](Br)N/C=C/Cc1ccccc1: 0.6
C=C[C@H](Br)N/C=C\Cc1ccccc1: 0.0